# Geometry and vibrations, calculated (isolated molecules, Å, at the energy minimum)

## O=C[C@@]1(Cc2ncn[nH]2)CCC[C@H]([C@@H](/C=N/O)Sc2nnn[nH]2)C1, C13H18N8O2S

Harmonic vibrations (cm^-1): 20, 24, 37, 53, 58, 63, 73, 80, 107, 125, 148, 152, 163, 177, 200, 226, 242, 261, 287, 296, 301, 333, 345, 373, 378, 409, 410, 460, 462, 501, 514, 544, 594, 631, 643, 690, 699, 714, 726, 730, 758, 773, 809, 827, 860, 888, 903, 906, 939, 951, 953, 980, 987, 996, 1001, 1010, 1032, 1049, 1053, 1059, 1072, 1082, 1084, 1122, 1128, 1129, 1144, 1166, 1203, 1207, 1216, 1245, 1251, 1266, 1279, 1287, 1299, 1314, 1318, 1334, 1337, 1344, 1355, 1362, 1386, 1389, 1400, 1404, 1411, 1433, 1439, 1446, 1472, 1483, 1488, 1499, 1509, 1514, 1515, 1588, 1705, 1759, 2969, 3013, 3019, 3028, 3035, 3058, 3060, 3066, 3074, 3077, 3084, 3090, 3116, 3128, 3271, 3647, 3666, 3838
Zero-point energy: 870.9 kJ/mol
Entropy at 298.15 K (vibrations below 60 cm^-1 counted as 60): 662.5 J/(mol K)
Rotational constants (GHz): 0.351, 0.120, 0.097

42
C13H18N8O2S
H -2.051 2.738 0.395
C 1.062 -0.410 2.531
C 4.437 -0.676 3.622
N 4.238 -1.969 3.444
C 0.747 -1.940 0.578
H 0.124 1.321 -2.493
H 2.101 1.192 0.727
N -2.423 3.323 -1.537
S -2.778 0.828 -2.720
C 1.949 0.222 0.245
H -3.711 -1.294 -4.665
C 1.652 0.439 -1.236
C -0.801 0.370 -0.790
H -0.526 1.156 1.196
H -2.913 0.457 -0.385
N -3.533 -1.583 -3.719
H 0.339 -1.045 3.044
H 0.534 -2.121 -0.488
N 2.953 -1.995 3.026
H 2.466 1.014 -1.679
N -3.727 -2.864 -3.340
H 5.382 -0.294 3.965
C -0.535 0.179 0.704
N 3.368 0.118 3.342
H 0.388 2.156 -0.969
H -2.564 5.165 -1.766
H 2.495 -2.852 2.767
N -3.038 -1.693 -1.626
H 0.895 0.618 2.847
C 2.445 -0.754 2.967
C 0.820 -0.492 1.015
O -2.386 4.611 -1.002
C 0.328 1.166 -1.432
C -3.114 -0.875 -2.657
H -1.344 -0.403 1.157
O 0.900 -2.886 1.318
H 1.624 -0.515 -1.768
C -2.225 2.448 -0.638
H 2.883 -0.327 0.373
H -0.845 -0.614 -1.259
N -3.427 -2.916 -2.095
C -2.191 0.998 -1.000

## O=C[C@@]1(Cl)CC[C@@H]2C[C@H]3OCCC[C@]231, C11H15ClO2

Harmonic vibrations (cm^-1): 64, 94, 131, 138, 163, 205, 246, 263, 286, 309, 341, 368, 411, 434, 446, 500, 550, 574, 618, 645, 702, 772, 787, 807, 830, 887, 905, 912, 916, 937, 973, 1013, 1020, 1031, 1041, 1068, 1092, 1110, 1128, 1149, 1154, 1165, 1223, 1230, 1238, 1246, 1254, 1264, 1276, 1287, 1314, 1319, 1349, 1374, 1398, 1408, 1413, 1460, 1476, 1486, 1496, 1512, 1513, 1518, 1521, 1771, 2973, 3016, 3039, 3050, 3053, 3060, 3066, 3084, 3090, 3098, 3117, 3118, 3121, 3144, 3150
Zero-point energy: 644.2 kJ/mol
Entropy at 298.15 K (vibrations below 60 cm^-1 counted as 60): 453.8 J/(mol K)
Rotational constants (GHz): 0.797, 0.672, 0.543

29
C11H15ClO2
C -1.268 -0.853 0.610
H -0.708 -2.705 1.658
H -2.000 0.466 -2.021
C 1.291 1.980 0.415
H 2.030 -0.729 -2.180
H 0.201 -2.169 -0.310
O 1.671 2.853 -0.322
H 0.908 0.962 -1.525
C 0.873 -1.309 -0.295
C -1.063 1.981 -0.707
C 0.978 -1.358 1.926
Cl -0.690 1.722 2.036
H 0.692 -1.873 -2.403
H -0.985 -1.354 2.731
H -2.043 -0.196 0.997
H 1.940 1.567 1.204
H -2.052 2.076 -0.267
H -0.963 1.612 -2.891
O 1.787 -1.542 0.733
H 1.114 -0.330 2.265
C -0.095 1.355 0.365
H -0.701 2.976 -0.961
H 1.389 -2.025 2.681
C -0.116 -0.123 -0.089
H -1.746 -1.564 -0.065
C -0.546 -1.633 1.773
C 0.123 0.204 -1.572
C -1.077 1.042 -1.971
C 1.054 -1.034 -1.815

## O=C[C@@]1(Cl)Sc2nnc(B(O)O)nc2[C@H]1Br, C6H4BBrClN3O3S

Harmonic vibrations (cm^-1): 34, 46, 55, 73, 93, 100, 159, 183, 208, 226, 275, 280, 293, 331, 366, 382, 403, 464, 512, 544, 574, 604, 627, 630, 641, 659, 676, 747, 755, 826, 873, 929, 960, 1016, 1043, 1050, 1066, 1104, 1154, 1193, 1220, 1248, 1292, 1343, 1392, 1450, 1510, 1544, 1592, 1792, 3012, 3161, 3822, 3841
Zero-point energy: 301.3 kJ/mol
Entropy at 298.15 K (vibrations below 60 cm^-1 counted as 60): 526.4 J/(mol K)
Rotational constants (GHz): 0.560, 0.225, 0.193

20
C6H4BBrClN3O3S
C 0.629 -1.098 0.445
H -2.193 2.598 1.244
N -0.370 -0.575 2.399
C 0.514 0.241 -1.570
Cl -0.532 -1.931 -2.684
B -1.874 1.384 2.696
H -0.238 0.679 -2.215
C 0.943 -1.149 -2.076
Br 1.995 1.519 -1.520
H 3.008 -0.809 -2.812
C -0.920 0.480 1.802
O -2.105 1.054 3.982
H -1.628 0.253 4.217
S 1.611 -2.056 -0.637
C 0.070 0.043 -0.160
C 2.020 -1.124 -3.174
N -0.717 0.844 0.506
O 1.806 -1.431 -4.311
O -2.450 2.483 2.163
N 0.430 -1.404 1.708

## O=CC1(Cn2cncn2)CCCC1, C9H13N3O

Harmonic vibrations (cm^-1): 42, 48, 94, 98, 123, 207, 228, 270, 332, 363, 382, 399, 467, 551, 660, 672, 693, 775, 786, 846, 883, 889, 892, 905, 925, 930, 943, 970, 1004, 1025, 1042, 1055, 1078, 1108, 1134, 1168, 1191, 1231, 1238, 1261, 1275, 1307, 1310, 1330, 1349, 1353, 1365, 1377, 1388, 1402, 1421, 1468, 1485, 1492, 1500, 1501, 1520, 1550, 1771, 2912, 3031, 3040, 3048, 3056, 3080, 3095, 3104, 3111, 3119, 3139, 3270, 3280
Zero-point energy: 576.3 kJ/mol
Entropy at 298.15 K (vibrations below 60 cm^-1 counted as 60): 445.4 J/(mol K)
Rotational constants (GHz): 1.442, 0.597, 0.491

26
C9H13N3O
C 1.214 -1.189 -1.225
H 0.790 -0.936 1.371
N -0.812 2.678 2.731
H -1.488 -0.423 0.188
H 2.124 -1.470 -0.695
H 0.930 2.862 1.488
H -2.025 -2.044 -1.505
C -1.099 -1.494 -1.659
H 1.503 -0.918 -2.245
C -1.010 -0.246 -0.774
O 1.631 2.136 -0.770
C 0.935 1.272 -1.247
H -2.356 1.487 3.625
H 1.929 0.379 1.031
H 0.024 -2.738 -0.300
H 0.399 -3.072 -1.990
H -1.505 0.619 -1.218
C -1.487 1.531 2.993
C 0.894 0.055 0.935
N -0.997 0.446 2.418
H -1.048 -1.218 -2.714
C 0.505 0.011 -0.542
C 0.159 2.263 1.938
N 0.068 0.936 1.737
C 0.150 -2.282 -1.284
H 0.574 1.354 -2.290

## O=C[C@]1(F)C[C@@H](C(=O)NC2CCCCC2)C1, C12H18FNO2

Harmonic vibrations (cm^-1): 15, 33, 44, 54, 65, 93, 163, 178, 211, 230, 240, 277, 319, 345, 359, 398, 404, 435, 446, 451, 479, 548, 580, 617, 686, 755, 800, 802, 830, 838, 861, 902, 908, 923, 936, 950, 975, 990, 1011, 1044, 1052, 1073, 1073, 1095, 1117, 1128, 1146, 1152, 1182, 1209, 1218, 1232, 1234, 1261, 1273, 1285, 1291, 1300, 1315, 1334, 1350, 1373, 1387, 1389, 1390, 1401, 1404, 1422, 1461, 1488, 1490, 1492, 1494, 1499, 1512, 1550, 1735, 1781, 2958, 3004, 3016, 3019, 3027, 3029, 3053, 3075, 3077, 3080, 3082, 3084, 3086, 3098, 3107, 3151, 3160, 3639
Zero-point energy: 762.8 kJ/mol
Entropy at 298.15 K (vibrations below 60 cm^-1 counted as 60): 530.9 J/(mol K)
Rotational constants (GHz): 1.505, 0.195, 0.185

34
C12H18FNO2
H -4.594 -0.544 -1.476
H -2.183 2.172 -2.499
O 1.508 0.350 -1.096
C -1.463 1.636 -0.546
H -4.227 1.608 -0.307
C 1.051 -0.270 -0.147
N -0.277 -0.442 0.046
H 3.070 0.979 1.023
C 4.001 -0.897 1.511
H -3.355 -0.138 -2.649
H -2.662 3.290 -1.236
C 1.948 -0.883 0.899
C -2.584 -0.608 -0.702
C 4.180 -1.806 2.702
H -2.427 -1.661 -0.940
H 2.579 0.412 2.660
H 3.516 -1.096 -0.577
C -3.845 1.481 -1.324
H 3.250 -2.649 0.288
F 5.244 -0.394 1.191
H -0.890 0.044 -1.852
H 5.223 -2.110 2.894
H 1.410 -1.522 1.595
H -0.585 -0.930 0.868
C -2.526 2.233 -1.462
H -4.594 1.898 -1.998
C 2.863 0.116 1.654
C 3.228 -1.564 0.363
C -3.655 -0.005 -1.605
H -1.771 1.750 0.498
H -2.919 -0.554 0.340
O 3.264 -2.192 3.386
C -1.271 0.150 -0.834
H -0.507 2.146 -0.667

## O=C[C@]1(F)C[C@H](C(=O)NC2CCCCC2)C1, C12H18FNO2

Harmonic vibrations (cm^-1): 13, 40, 53, 57, 86, 109, 145, 182, 220, 234, 253, 290, 326, 345, 368, 413, 422, 438, 459, 465, 514, 576, 616, 639, 662, 734, 800, 809, 832, 845, 861, 874, 908, 917, 922, 935, 948, 988, 1002, 1041, 1052, 1073, 1090, 1094, 1096, 1128, 1144, 1165, 1184, 1192, 1223, 1246, 1268, 1272, 1277, 1291, 1296, 1300, 1319, 1339, 1344, 1361, 1373, 1386, 1389, 1392, 1406, 1413, 1456, 1472, 1487, 1492, 1494, 1499, 1512, 1588, 1728, 1772, 2981, 3009, 3011, 3018, 3024, 3027, 3057, 3076, 3077, 3079, 3082, 3083, 3088, 3091, 3133, 3153, 3156, 3540
Zero-point energy: 763.4 kJ/mol
Entropy at 298.15 K (vibrations below 60 cm^-1 counted as 60): 524.1 J/(mol K)
Rotational constants (GHz): 1.050, 0.276, 0.245

34
C12H18FNO2
H -2.612 0.170 2.983
H 2.544 -1.771 0.206
C 3.186 -0.764 -1.669
C 1.320 -1.925 -1.676
H 2.123 -1.035 -3.558
C -1.112 -0.162 0.662
H -1.217 1.663 -0.453
C -1.957 1.006 2.720
C -1.882 0.827 -0.210
N 0.084 -0.644 -0.008
H -1.747 -1.033 0.837
C 2.640 -1.956 -0.861
F 4.330 -1.051 -2.389
C 1.903 -0.762 -2.530
H 0.934 -0.108 0.102
C -3.115 1.350 0.518
H 1.337 0.167 -2.504
C 0.025 -1.612 -0.952
H 3.236 -2.849 -1.029
C -2.730 1.990 1.848
H -0.209 -0.270 2.609
C -0.729 0.467 1.994
H -0.026 1.287 1.808
H -3.802 0.519 0.703
C 3.452 0.497 -0.895
H -2.106 2.868 1.656
H -3.620 2.341 2.373
O -1.007 -2.204 -1.235
O 2.685 0.929 -0.066
H 4.396 1.012 -1.136
H -2.156 0.337 -1.145
H -1.657 1.479 3.656
H -3.647 2.065 -0.111
H 1.134 -2.828 -2.247